Conformers of OB(O)/C=C/[C@H]1C[C@H]2OCO[C@@]2(O)[C@@H]1C(F)F, calculated (isolated molecules, atoms numbered as in the SMILES, hydrogens last, ±0.1 kcal/mol)

| conformer | shape | energy above the lowest (kcal/mol) |
| --- | --- | --- |
| 1 | H18-O1-B2-O3 -176°; O1-B2-O3-H19 1°; O1-B2-C4-C5 13°; C4-C5-C6-C7 130°; O11-C12-O13-H28 66° | 0.00 |
| 2 | H18-O1-B2-O3 0°; O1-B2-O3-H19 1°; O1-B2-C4-C5 -177°; C4-C5-C6-C7 116°; O11-C12-O13-H28 57° | 1.41 |
| 3 | H18-O1-B2-O3 0°; O1-B2-O3-H19 -1°; O1-B2-C4-C5 179°; C4-C5-C6-C7 2°; O11-C12-O13-H28 57° | 2.07 |
| 4 | H18-O1-B2-O3 177°; O1-B2-O3-H19 179°; O1-B2-C4-C5 -12°; C4-C5-C6-C7 124°; O11-C12-O13-H28 46° | 2.38 |
| 5 | H18-O1-B2-O3 0°; O1-B2-O3-H19 0°; O1-B2-C4-C5 -180°; C4-C5-C6-C7 123°; O11-C12-O13-H28 46° | 2.75 |